# Vibrations, calculated (gas phase, harmonic)

## C#Cc1ccnc(Cl)n1, C6H3ClN2

Vibrational wavenumbers, cm⁻¹: 128, 128, 159, 312, 342, 445, 448, 482, 550, 662, 669, 676, 720, 790, 861, 889, 998, 1006, 1110, 1202, 1226, 1272, 1368, 1454, 1579, 1609, 2179, 3191, 3233, 3462
Zero-point energy: 198.3 kJ/mol
Entropy at 298.15 K (vibrations below 60 cm^-1 counted as 60): 361.4 J/(mol K)
Rotational constants (GHz): 2.879, 0.955, 0.717

## COCC[C@@H](C)c1nc(Br)[nH]c1F, C8H12BrFN2O

Vibrational wavenumbers, cm⁻¹: 21, 25, 84, 89, 115, 121, 168, 207, 223, 237, 248, 280, 301, 345, 355, 380, 424, 445, 565, 572, 614, 672, 721, 745, 846, 874, 966, 979, 1016, 1048, 1086, 1116, 1135, 1152, 1163, 1178, 1188, 1226, 1253, 1291, 1300, 1330, 1387, 1390, 1400, 1412, 1424, 1476, 1481, 1493, 1499, 1502, 1504, 1512, 1517, 1527, 1692, 2978, 2991, 3012, 3036, 3043, 3044, 3069, 3094, 3115, 3120, 3137, 3674
Zero-point energy: 524.2 kJ/mol
Entropy at 298.15 K (vibrations below 60 cm^-1 counted as 60): 501.1 J/(mol K)
Rotational constants (GHz): 0.896, 0.281, 0.272

## C[C@@](/C=N/O)(C/C=N/O)c1ncno1, C7H10N4O3

Vibrational wavenumbers, cm⁻¹: 38, 48, 56, 69, 114, 157, 164, 199, 223, 254, 284, 327, 347, 362, 377, 386, 404, 412, 522, 554, 620, 649, 713, 781, 888, 901, 917, 922, 946, 968, 971, 986, 999, 1010, 1021, 1088, 1119, 1158, 1187, 1242, 1252, 1275, 1280, 1292, 1341, 1362, 1412, 1439, 1448, 1475, 1502, 1504, 1527, 1618, 1699, 1706, 3045, 3066, 3122, 3127, 3139, 3139, 3150, 3274, 3841, 3842
Zero-point energy: 480.1 kJ/mol
Entropy at 298.15 K (vibrations below 60 cm^-1 counted as 60): 495.4 J/(mol K)
Rotational constants (GHz): 0.759, 0.587, 0.438

## O[C@@H](Br)CCC1CC1, C6H11BrO

Vibrational wavenumbers, cm⁻¹: 55, 76, 113, 176, 253, 291, 339, 356, 392, 412, 554, 575, 770, 800, 822, 847, 928, 949, 968, 1046, 1060, 1082, 1090, 1102, 1142, 1150, 1206, 1218, 1228, 1263, 1286, 1318, 1353, 1371, 1433, 1452, 1474, 1482, 1495, 1520, 3034, 3037, 3080, 3094, 3116, 3139, 3142, 3147, 3226, 3240, 3831
Zero-point energy: 427.9 kJ/mol
Entropy at 298.15 K (vibrations below 60 cm^-1 counted as 60): 401.2 J/(mol K)
Rotational constants (GHz): 2.101, 0.805, 0.678

## C[S@@](=O)[C@@H]1NC(=O)[C@@H]1C(N)=O, C5H8N2O3S

Vibrational wavenumbers, cm⁻¹: 54, 74, 88, 139, 168, 193, 222, 266, 309, 362, 394, 400, 429, 466, 532, 568, 632, 690, 703, 718, 722, 812, 916, 958, 966, 985, 1016, 1069, 1104, 1129, 1161, 1187, 1256, 1281, 1300, 1328, 1369, 1400, 1463, 1475, 1639, 1760, 1849, 3046, 3090, 3107, 3154, 3168, 3551, 3598, 3707
Zero-point energy: 370.7 kJ/mol
Entropy at 298.15 K (vibrations below 60 cm^-1 counted as 60): 439.4 J/(mol K)
Rotational constants (GHz): 1.416, 0.868, 0.611

## C[S@@](=O)[C@@H]1NC(=O)[C@H]1C(N)=O, C5H8N2O3S

Vibrational wavenumbers, cm⁻¹: 48, 61, 68, 109, 149, 194, 207, 258, 266, 352, 367, 393, 401, 454, 518, 572, 614, 678, 698, 713, 728, 833, 936, 952, 979, 995, 1012, 1073, 1117, 1128, 1150, 1182, 1235, 1288, 1313, 1341, 1379, 1401, 1447, 1474, 1639, 1765, 1852, 3043, 3082, 3088, 3147, 3164, 3560, 3628, 3711
Zero-point energy: 369.4 kJ/mol
Entropy at 298.15 K (vibrations below 60 cm^-1 counted as 60): 450.4 J/(mol K)
Rotational constants (GHz): 1.542, 0.721, 0.522